**Computed tautomeric equilibria (isolated molecules, 298.15 K, machine-learned potential, ±1.9 kJ/mol)**

tautomer A	tautomer B	ΔH (A to B) (kJ/mol)	ΔG (A to B) (kJ/mol)
CN(C)CC(O)=NCO	CN(C)CC(=O)NCO	-62.3	-60.7
CN(C)C=C(O)NCO	CN(C)CC(=O)NCO	-96.9	-95.5
CN(C)C=C(O)NCS	CN(C)CC(=O)NCS	-93.6	-92.8
CN(C)CC(O)=NCS	CN(C)CC(=O)NCS	-58.4	-58.8
CN(C)C=C(O)NC[N+](=O)[O-]	CN(C)CC(=O)NC[N+](=O)[O-]	-93.7	-92.5
CN(C)CC(=O)NC=[N+]([O-])O	CN(C)CC(=O)NC[N+](=O)[O-]	-58.0	-56.5
CN(C)C=C(O)NC=[N+]([O-])O	CN(C)CC(=O)NC[N+](=O)[O-]	-139.7	-135.8
CN(C)CC(O)=NC[N+](=O)[O-]	CN(C)CC(=O)NC[N+](=O)[O-]	-59.8	-60.8